Relaxed molecules, calculated positions (Å). Atoms in no particular order

| atom | x (Å) | y (Å) | z (Å) |
| --- | --- | --- | --- |
| C1 | 1.544 | 2.342 | 2.425 |
| C2 | 0.205 | 1.049 | -1.695 |
| C3 | -0.830 | -1.156 | -1.544 |
| H4 | -0.160 | -3.981 | -1.268 |
| O5 | -2.730 | -2.900 | -1.556 |
| H6 | 2.046 | 1.640 | 3.082 |
| C7 | 1.301 | 1.708 | 1.084 |
| S8 | -1.753 | -2.359 | -0.658 |
| H9 | 0.570 | 3.558 | 0.289 |
| H10 | -0.565 | -1.418 | -2.560 |
| C11 | -0.527 | 0.010 | -0.969 |
| H12 | 0.602 | 2.667 | 2.867 |
| H13 | 0.223 | -3.199 | 0.304 |
| O14 | -2.153 | -1.785 | 0.593 |
| N15 | 0.610 | 2.174 | -1.249 |
| O16 | 1.767 | 0.638 | 0.771 |
| H17 | -0.635 | 2.296 | 0.476 |
| H18 | -0.841 | 0.174 | 0.053 |
| H19 | 0.421 | 0.836 | -2.740 |
| C20 | 0.391 | 2.493 | 0.141 |
| H21 | 2.164 | 3.230 | 2.294 |
| C22 | -0.558 | -3.614 | -0.326 |
| H23 | -1.093 | -4.408 | 0.190 |

Bonds of each atom but hydrogen, with their lengths:
C1: H6 1.085, C7 1.503, H12 1.090, H21 1.091
C2: C11 1.464, N15 1.276, H19 1.088
C3: S8 1.756, H10 1.082, C11 1.335
O5: S8 1.433
C7: C1 1.503, O16 1.208, C20 1.528
S8: C3 1.756, O5 1.433, O14 1.433, C22 1.764
C11: C2 1.464, C3 1.335, H18 1.082
O14: S8 1.433
N15: C2 1.276, C20 1.443
O16: C7 1.208
C20: C7 1.528, H9 1.090, N15 1.443, H17 1.097
C22: H4 1.086, S8 1.764, H13 1.086, H23 1.088

Double bonds: C2=N15, C3=C11, O5=S8, C7=O16, S8=O14

SMILES: CC(=O)C/N=C\C=C\S(C)(=O)=O

Atoms in the order of the SMILES: C1, C7, O16, C20, N15, C2, C11, C3, S8, C22, O14, O5


| atom | x (Å) | y (Å) | z (Å) |
| --- | --- | --- | --- |
| C1 | -2.515 | 2.151 | 0.506 |
| H2 | -0.868 | 1.523 | 2.552 |
| H3 | 3.228 | -1.348 | -2.049 |
| H4 | -3.320 | 1.930 | -0.216 |
| N5 | 0.611 | -0.804 | -0.448 |
| H6 | 1.009 | 0.039 | -0.059 |
| C7 | 2.912 | -1.367 | -1.008 |
| H8 | 3.103 | -0.397 | -0.554 |
| O9 | -2.641 | 3.016 | 1.336 |
| C10 | -0.372 | 1.427 | 1.578 |
| H11 | 3.496 | -2.129 | -0.499 |
| C12 | -1.274 | 1.304 | 0.368 |
| O13 | 0.834 | 1.362 | 1.491 |
| H14 | -1.010 | -2.091 | -0.439 |
| C15 | -0.732 | -1.066 | -0.244 |
| C16 | 1.462 | -1.765 | -0.956 |
| H17 | -0.717 | 1.675 | -0.501 |
| H18 | -2.642 | -0.466 | 0.326 |
| C19 | -1.624 | -0.149 | 0.151 |
| O20 | 1.060 | -2.843 | -1.340 |

Bonds of each atom but hydrogen, with their lengths:
C1: H4 1.104, O9 1.205, C12 1.509
N5: H6 1.010, C15 1.383, C16 1.381
C7: H3 1.088, H8 1.088, H11 1.087, C16 1.505
O9: C1 1.205
C10: H2 1.097, C12 1.514, O13 1.211
C12: C1 1.509, C10 1.514, H17 1.097, C19 1.510
O13: C10 1.211
C15: N5 1.383, H14 1.080, C19 1.339
C16: N5 1.381, C7 1.505, O20 1.213
C19: C12 1.510, C15 1.339, H18 1.080
O20: C16 1.213

Double bonds: C1=O9, C10=O13, C15=C19, C16=O20

SMILES: CC(=O)N/C=C\C(C=O)C=O

Atoms in the order of the SMILES: C7, C16, O20, N5, C15, C19, C12, C1, O9, C10, O13


| atom | x (Å) | y (Å) | z (Å) |
| --- | --- | --- | --- |
| C1 | -0.693 | 1.414 | -0.572 |
| Si2 | -0.252 | 0.428 | 0.947 |
| H3 | -1.425 | -0.332 | 1.393 |
| H4 | 0.131 | 2.004 | -0.965 |
| F5 | 0.866 | -1.168 | -1.519 |
| F6 | 0.005 | -2.481 | -0.051 |
| C7 | 1.005 | -1.618 | -0.262 |
| O8 | 1.007 | -0.625 | 0.619 |
| H9 | 0.289 | 1.300 | 1.990 |
| H10 | -1.117 | 0.816 | -1.374 |
| Cl11 | -1.961 | 2.551 | -0.007 |
| F12 | 2.143 | -2.288 | -0.198 |

Bonds of each atom but hydrogen, with their lengths:
C1: Si2 1.864, H4 1.087, H10 1.087, Cl11 1.794
Si2: C1 1.864, H3 1.467, O8 1.674, H9 1.463
F5: C7 1.342
F6: C7 1.338
C7: F5 1.342, F6 1.338, O8 1.327, F12 1.322
O8: Si2 1.674, C7 1.327
Cl11: C1 1.794
F12: C7 1.322

SMILES: FC(F)(F)O[SiH2]CCl

Atoms in the order of the SMILES: F6, C7, F12, F5, O8, Si2, C1, Cl11


| atom | x (Å) | y (Å) | z (Å) |
| --- | --- | --- | --- |
| H1 | -2.333 | -0.846 | -4.086 |
| C2 | 1.462 | 1.054 | 1.821 |
| C3 | 1.700 | -1.000 | 0.565 |
| O4 | -2.778 | -0.522 | -3.293 |
| C5 | -1.812 | -0.365 | -2.360 |
| C6 | 3.579 | -0.176 | 1.909 |
| H7 | 0.006 | -1.605 | -0.581 |
| C8 | -2.399 | 0.159 | -1.112 |
| C9 | 0.164 | 1.172 | 1.354 |
| H10 | 1.877 | 1.790 | 2.494 |
| O11 | -0.655 | -0.611 | -2.589 |
| H12 | -0.443 | 2.008 | 1.673 |
| C13 | -0.374 | 0.235 | 0.464 |
| H14 | 2.300 | -1.850 | 0.275 |
| C15 | 0.407 | -0.862 | 0.087 |
| C16 | -1.767 | 0.436 | 0.040 |
| C17 | 2.236 | -0.038 | 1.423 |
| H18 | -3.451 | 0.395 | -1.182 |
| N19 | 4.663 | -0.283 | 2.302 |
| H20 | -2.381 | 0.913 | 0.796 |

Bonds of each atom but hydrogen, with their lengths:
C2: C9 1.384, H10 1.080, C17 1.396
C3: H14 1.080, C15 1.385, C17 1.396
O4: H1 0.965, C5 1.352
C5: O4 1.352, C8 1.475, O11 1.205
C6: C17 1.435, N19 1.158
C8: C5 1.475, C16 1.343, H18 1.080
C9: C2 1.384, H12 1.081, C13 1.400
O11: C5 1.205
C13: C9 1.400, C15 1.398, C16 1.470
C15: C3 1.385, H7 1.077, C13 1.398
C16: C8 1.343, C13 1.470, H20 1.084
C17: C2 1.396, C3 1.396, C6 1.435
N19: C6 1.158

Double bonds: C5=O11, C8=C16
Triple bond: C6#N19
Aromatic bonds: C2:C9, C2:C17, C3:C15, C3:C17, C9:C13, C13:C15

SMILES: N#Cc1ccc(/C=C\C(=O)O)cc1

Atoms in the order of the SMILES: N19, C6, C17, C2, C9, C13, C16, C8, C5, O11, O4, C15, C3


| atom | x (Å) | y (Å) | z (Å) |
| --- | --- | --- | --- |
| H1 | -2.347 | 1.646 | 2.863 |
| C2 | 0.194 | 1.102 | 0.621 |
| C3 | 0.051 | -1.746 | -1.627 |
| H4 | 0.788 | -3.296 | -4.324 |
| O5 | -0.649 | -2.528 | -1.040 |
| C6 | 1.007 | 1.992 | -0.075 |
| H7 | -2.264 | 0.422 | 1.587 |
| O8 | 0.597 | -1.972 | -2.822 |
| H9 | -2.286 | 2.138 | 1.168 |
| H10 | 2.127 | 2.228 | -1.901 |
| H11 | 1.192 | 0.444 | 3.091 |
| N12 | -0.100 | -0.095 | 0.105 |
| N13 | 1.201 | 0.394 | -1.833 |
| C14 | -0.393 | 1.422 | 1.968 |
| C15 | 0.416 | -0.381 | -1.086 |
| C16 | 1.489 | 1.586 | -1.308 |
| H17 | -0.315 | 0.657 | 3.987 |
| H18 | 0.629 | -4.044 | -2.708 |
| H19 | -0.059 | 2.425 | 2.245 |
| C20 | -1.919 | 1.409 | 1.890 |
| H21 | 1.252 | 2.962 | 0.332 |
| C22 | 0.279 | -3.254 | -3.368 |
| C23 | 0.106 | 0.423 | 3.010 |
| H24 | -0.796 | -3.354 | -3.499 |
| H25 | -0.198 | -0.584 | 2.729 |

Bonds of each atom but hydrogen, with their lengths:
C2: C6 1.392, N12 1.336, C14 1.504
C3: O5 1.203, O8 1.333, C15 1.513
O5: C3 1.203
C6: C2 1.392, C16 1.385, H21 1.080
O8: C3 1.333, C22 1.429
N12: C2 1.336, C15 1.329
N13: C15 1.332, C16 1.334
C14: C2 1.504, H19 1.093, C20 1.528, C23 1.527
C15: C3 1.513, N12 1.329, N13 1.332
C16: C6 1.385, H10 1.082, N13 1.334
C20: H1 1.089, H7 1.089, H9 1.090, C14 1.528
C22: H4 1.084, O8 1.429, H18 1.087, H24 1.088
C23: H11 1.089, C14 1.527, H17 1.089, H25 1.089

Double bond: C3=O5
Aromatic bonds: C2:C6, C2:N12, C6:C16, N12:C15, N13:C15, N13:C16

SMILES: COC(=O)c1nccc(C(C)C)n1

Atoms in the order of the SMILES: C22, O8, C3, O5, C15, N13, C16, C6, C2, C14, C23, C20, N12


| atom | x (Å) | y (Å) | z (Å) |
| --- | --- | --- | --- |
| H1 | 1.583 | 0.422 | 0.358 |
| H2 | -4.762 | 2.362 | 1.419 |
| H3 | -2.966 | -0.711 | -1.110 |
| H4 | 6.511 | -0.225 | 1.614 |
| C5 | -0.284 | -1.170 | -0.932 |
| C6 | -1.045 | -0.060 | -0.404 |
| C7 | 1.966 | -0.474 | -0.114 |
| H8 | 5.281 | -1.433 | 2.034 |
| H9 | -0.551 | 0.727 | 0.149 |
| O10 | -3.062 | 1.087 | -0.064 |
| H11 | -6.082 | 2.308 | 0.222 |
| C12 | 5.674 | -0.806 | 1.237 |
| C13 | -2.368 | 0.016 | -0.581 |
| C14 | 3.284 | -0.731 | -0.037 |
| H15 | -0.847 | -1.918 | -1.477 |
| C16 | -4.412 | 1.099 | -0.253 |
| H17 | -4.582 | 3.210 | -0.110 |
| H18 | 6.017 | -1.424 | 0.409 |
| H19 | 3.697 | -1.628 | -0.487 |
| C20 | 1.049 | -1.351 | -0.807 |
| C21 | -5.008 | 2.326 | 0.359 |
| O22 | -5.008 | 0.235 | -0.834 |
| H23 | 1.484 | -2.232 | -1.262 |
| S24 | 4.433 | 0.371 | 0.671 |

Bonds of each atom but hydrogen, with their lengths:
C5: C6 1.446, H15 1.083, C20 1.351
C6: C5 1.446, H9 1.081, C13 1.337
C7: H1 1.083, C14 1.345, C20 1.446
O10: C13 1.377, C16 1.363
C12: H4 1.086, H8 1.088, H18 1.089, S24 1.802
C13: H3 1.080, C6 1.337, O10 1.377
C14: C7 1.345, H19 1.085, S24 1.742
C16: O10 1.363, C21 1.495, O22 1.200
C20: C5 1.351, C7 1.446, H23 1.083
C21: H2 1.089, H11 1.083, C16 1.495, H17 1.088
O22: C16 1.200
S24: C12 1.802, C14 1.742

Double bonds: C5=C20, C6=C13, C7=C14, C16=O22

SMILES: CS/C=C/C=C\C=C\OC(C)=O

Atoms in the order of the SMILES: C12, S24, C14, C7, C20, C5, C6, C13, O10, C16, C21, O22


| atom | x (Å) | y (Å) | z (Å) |
| --- | --- | --- | --- |
| C1 | 1.874 | 0.403 | 0.345 |
| H2 | -0.984 | -0.420 | 1.315 |
| C3 | -3.910 | 0.401 | 0.923 |
| S4 | -3.263 | -0.820 | -0.230 |
| H5 | 4.020 | 0.458 | 0.049 |
| C6 | -1.022 | -0.779 | -1.807 |
| C7 | -0.683 | 0.144 | 0.433 |
| H8 | 0.564 | 0.669 | -2.037 |
| H9 | -1.997 | 0.992 | -1.076 |
| C10 | 2.009 | 0.307 | 1.860 |
| C11 | 3.153 | -0.084 | -0.328 |
| H12 | 0.780 | -1.419 | 0.157 |
| H13 | 1.126 | 0.686 | 2.371 |
| H14 | -1.449 | -0.584 | -2.789 |
| C15 | 0.433 | -0.351 | -1.659 |
| H16 | 3.118 | 0.049 | -1.408 |
| H17 | 2.150 | -0.734 | 2.160 |
| H18 | 2.872 | 0.875 | 2.212 |
| H19 | -4.057 | 1.358 | 0.425 |
| H20 | 1.720 | 1.455 | 0.076 |
| C21 | -1.728 | 0.005 | -0.697 |
| H22 | -4.870 | 0.036 | 1.278 |
| H23 | 1.122 | -0.998 | -2.201 |
| H24 | -3.243 | 0.528 | 1.773 |
| H25 | 3.307 | -1.145 | -0.123 |
| H26 | -1.107 | -1.850 | -1.609 |
| C27 | 0.654 | -0.372 | -0.144 |
| H28 | -0.587 | 1.190 | 0.732 |

Bonds of each atom but hydrogen, with their lengths:
C1: C10 1.524, C11 1.525, H20 1.097, C27 1.526
C3: S4 1.800, H19 1.089, H22 1.087, H24 1.088
S4: C3 1.800, C21 1.804
C6: H14 1.088, C15 1.524, C21 1.531, H26 1.092
C7: H2 1.089, C21 1.545, C27 1.545, H28 1.092
C10: C1 1.524, H13 1.088, H17 1.093, H18 1.091
C11: C1 1.525, H5 1.090, H16 1.089, H25 1.092
C15: C6 1.524, H8 1.096, H23 1.090, C27 1.531
C21: S4 1.804, C6 1.531, C7 1.545, H9 1.091
C27: C1 1.526, C7 1.545, H12 1.097, C15 1.531

SMILES: CS[C@@H]1CC[C@@H](C(C)C)C1

Atoms in the order of the SMILES: C3, S4, C21, C6, C15, C27, C1, C10, C11, C7


| atom | x (Å) | y (Å) | z (Å) |
| --- | --- | --- | --- |
| C1 | -0.526 | 1.381 | 0.763 |
| F2 | -2.418 | 4.192 | 1.389 |
| H3 | 2.962 | -2.096 | 1.058 |
| H4 | 2.341 | 0.273 | -0.175 |
| C5 | 0.709 | 1.361 | 0.256 |
| H6 | 0.493 | -1.226 | 0.900 |
| H7 | -1.610 | -2.305 | 0.372 |
| C8 | -1.516 | -1.919 | -0.635 |
| F9 | -3.100 | 2.265 | 0.706 |
| O10 | -0.983 | 2.586 | 1.321 |
| N11 | 1.342 | 0.272 | -0.314 |
| F12 | -1.831 | 3.455 | -0.547 |
| C13 | 1.851 | -2.063 | -0.542 |
| H14 | 2.078 | -1.954 | -1.602 |
| C15 | -0.428 | -1.256 | -1.021 |
| C16 | 0.778 | -1.051 | -0.150 |
| H17 | -0.347 | -0.858 | -2.026 |
| H18 | -2.342 | -2.086 | -1.310 |
| H19 | -1.217 | 0.557 | 0.810 |
| H20 | 1.470 | -3.071 | -0.373 |
| O21 | 3.075 | -1.844 | 0.140 |
| H22 | 1.281 | 2.278 | 0.260 |
| C23 | -2.062 | 3.110 | 0.719 |

Bonds of each atom but hydrogen, with their lengths:
C1: C5 1.335, O10 1.404, H19 1.076
F2: C23 1.321
C5: C1 1.335, N11 1.383, H22 1.081
C8: H7 1.083, C15 1.331, H18 1.080
F9: C23 1.339
O10: C1 1.404, C23 1.342
N11: H4 1.009, C5 1.383, C16 1.448
F12: C23 1.332
C13: H14 1.089, C16 1.526, H20 1.091, O21 1.418
C15: C8 1.331, C16 1.502, H17 1.084
C16: H6 1.102, N11 1.448, C13 1.526, C15 1.502
O21: H3 0.959, C13 1.418
C23: F2 1.321, F9 1.339, O10 1.342, F12 1.332

Double bonds: C1=C5, C8=C15

SMILES: C=C[C@@H](CO)N/C=C/OC(F)(F)F

Atoms in the order of the SMILES: C8, C15, C16, C13, O21, N11, C5, C1, O10, C23, F9, F12, F2